Tautomers, calculated (isolated molecules, 298.15 K, ±0.016 to 0.03 eV)

{"tautomer_a": "C=C(O)C1C=C(O)N(OC)CC1", "tautomer_b": "CON1CCC(C(C)=O)CC1=O", "delta_h_a_to_b_ev": -1.241, "delta_g_a_to_b_ev": -1.286}
{"tautomer_a": "CON1CCC(C(C)=O)C=C1O", "tautomer_b": "CON1CCC(C(C)=O)CC1=O", "delta_h_a_to_b_ev": -0.716, "delta_g_a_to_b_ev": -0.734}
{"tautomer_a": "CON1CCC(=C(C)O)C=C1O", "tautomer_b": "CON1CCC(C(C)=O)CC1=O", "delta_h_a_to_b_ev": -1.008, "delta_g_a_to_b_ev": -1.028}
{"tautomer_a": "CON1CCC(=C(C)O)CC1=O", "tautomer_b": "CON1CCC(C(C)=O)CC1=O", "delta_h_a_to_b_ev": -0.456, "delta_g_a_to_b_ev": -0.456}
{"tautomer_a": "OC1=C(OC(F)(F)F)CCC1c1ccc(F)cc1", "tautomer_b": "O=C1C(OC(F)(F)F)CCC1c1ccc(F)cc1", "delta_h_a_to_b_ev": -0.321, "delta_g_a_to_b_ev": -0.311}
{"tautomer_a": "OC1=C(c2ccc(F)cc2)CCC1OC(F)(F)F", "tautomer_b": "O=C1C(OC(F)(F)F)CCC1c1ccc(F)cc1", "delta_h_a_to_b_ev": -0.042, "delta_g_a_to_b_ev": -0.041}
{"tautomer_a": "CN(C=CC=C(O)O)CCCO", "tautomer_b": "CN(C=CCC(=O)O)CCCO", "delta_h_a_to_b_ev": -0.724, "delta_g_a_to_b_ev": -0.759}
{"tautomer_a": "COC1=CC(=C(C)C)NC=C1", "tautomer_b": "COc1ccnc(C(C)C)c1", "delta_h_a_to_b_ev": -0.982, "delta_g_a_to_b_ev": -0.926}
{"tautomer_a": "[O-][N+](O)=CC=NCO", "tautomer_b": "O=[N+]([O-])CC=NCO", "delta_h_a_to_b_ev": -0.219, "delta_g_a_to_b_ev": -0.254}
{"tautomer_a": "O=[N+]([O-])C=CNCO", "tautomer_b": "O=[N+]([O-])CC=NCO", "delta_h_a_to_b_ev": 0.258, "delta_g_a_to_b_ev": 0.236}
{"tautomer_a": "[O-][N+](O)=C=CNCO", "tautomer_b": "O=[N+]([O-])CC=NCO", "delta_h_a_to_b_ev": -1.497, "delta_g_a_to_b_ev": -1.525}
{"tautomer_a": "CC=CC=CC(C)=O", "tautomer_b": "C=CCC=CC(C)=O", "delta_h_a_to_b_ev": 0.318, "delta_g_a_to_b_ev": 0.314}
{"tautomer_a": "C=CC=CCC(C)=O", "tautomer_b": "C=CCC=CC(C)=O", "delta_h_a_to_b_ev": 0.100, "delta_g_a_to_b_ev": 0.100}
{"tautomer_a": "C=C(O)C=CC=CC", "tautomer_b": "C=CCC=CC(C)=O", "delta_h_a_to_b_ev": -0.132, "delta_g_a_to_b_ev": -0.160}
{"tautomer_a": "C=CC=CCC(=C)O", "tautomer_b": "C=CCC=CC(C)=O", "delta_h_a_to_b_ev": -0.386, "delta_g_a_to_b_ev": -0.411}
{"tautomer_a": "C=C(O)c1cccc(C(C)C)c1", "tautomer_b": "CC(=O)c1cccc(C(C)C)c1", "delta_h_a_to_b_ev": -0.542, "delta_g_a_to_b_ev": -0.557}
{"tautomer_a": "O=C(O)C(O)OCS", "tautomer_b": "O=C(OCS)C(O)O", "delta_h_a_to_b_ev": 0.044, "delta_g_a_to_b_ev": 0.039}
{"tautomer_a": "OC(O)=C(O)OCS", "tautomer_b": "O=C(OCS)C(O)O", "delta_h_a_to_b_ev": -1.259, "delta_g_a_to_b_ev": -1.257}
{"tautomer_a": "CC(C)c1cccc(C=CC=[N+]([O-])O)c1", "tautomer_b": "CC(C)c1cccc(C=CC[N+](=O)[O-])c1", "delta_h_a_to_b_ev": -0.229, "delta_g_a_to_b_ev": -0.232}
{"tautomer_a": "O=C(CO)C(=O)OCO", "tautomer_b": "O=CC(O)C(=O)OCO", "delta_h_a_to_b_ev": -0.036, "delta_g_a_to_b_ev": -0.030}
{"tautomer_a": "O=C(OCO)C(O)=CO", "tautomer_b": "O=CC(O)C(=O)OCO", "delta_h_a_to_b_ev": 0.059, "delta_g_a_to_b_ev": 0.031}
{"tautomer_a": "O=CC(O)=C(O)OCO", "tautomer_b": "O=CC(O)C(=O)OCO", "delta_h_a_to_b_ev": -0.409, "delta_g_a_to_b_ev": -0.425}
{"tautomer_a": "O=CC(=O)C(O)OCO", "tautomer_b": "O=CC(O)C(=O)OCO", "delta_h_a_to_b_ev": -0.752, "delta_g_a_to_b_ev": -0.729}
{"tautomer_a": "N#Cc1cccc(C(O)=CCN)c1", "tautomer_b": "N#Cc1cccc(C(=O)CCN)c1", "delta_h_a_to_b_ev": -0.258, "delta_g_a_to_b_ev": -0.277}